**Bond dissociation enthalpy by substituent (calculated, isolated molecules, 298.15 K, ±2 kJ/mol)**

| substituent | molecule | product | bond dissociation enthalpy (kJ/mol) |
| --- | --- | --- | --- |
| trifluoromethyl | FCCc1cccc(C(F)(F)F)c1 | [CH2]F + [CH2]c1cccc(C(F)(F)F)c1 | 334 |
| chloro | FCCc1cccc(Cl)c1 | [CH2]F + [CH2]c1cccc(Cl)c1 | 334 |
| bromo | FCCc1cccc(Br)c1 | [CH2]F + [CH2]c1cccc(Br)c1 | 334 |
| methoxy | COc1cccc(CCF)c1 | [CH2]c1cccc(OC)c1 + [CH2]F | 334 |
| aminomethyl | NCc1cccc(CCF)c1 | [CH2]c1cccc(CN)c1 + [CH2]F | 334 |
| mercapto | FCCc1cccc(S)c1 | [CH2]F + [CH2]c1cccc(S)c1 | 334 |
| tert-butyl | CC(C)(C)c1cccc(CCF)c1 | [CH2]c1cccc(C(C)(C)C)c1 + [CH2]F | 334 |
| hydroxy | Oc1cccc(CCF)c1 | [CH2]c1cccc(O)c1 + [CH2]F | 335 |
| H | FCCc1ccccc1 | [CH2]F + [CH2]c1ccccc1 | 335 |
| hydroxymethyl | OCc1cccc(CCF)c1 | [CH2]c1cccc(CO)c1 + [CH2]F | 335 |
| cyano | N#Cc1cccc(CCF)c1 | [CH2]c1cccc(C#N)c1 + [CH2]F | 335 |
| acetyl | CC(=O)c1cccc(CCF)c1 | [CH2]c1cccc(C(C)=O)c1 + [CH2]F | 335 |
| formyl | O=Cc1cccc(CCF)c1 | [CH2]c1cccc(C=O)c1 + [CH2]F | 335 |
| benzyl | FCCc1cccc(Cc2ccccc2)c1 | [CH2]F + [CH2]c1cccc(Cc2ccccc2)c1 | 335 |
| ethyl | CCc1cccc(CCF)c1 | [CH2]c1cccc(CC)c1 + [CH2]F | 335 |
| methylsulfonyl | CS(=O)(=O)c1cccc(CCF)c1 | [CH2]c1cccc(S(C)(=O)=O)c1 + [CH2]F | 335 |
| carboxy | O=C(O)c1cccc(CCF)c1 | [CH2]c1cccc(C(=O)O)c1 + [CH2]F | 335 |
| phenyl | FCCc1cccc(-c2ccccc2)c1 | [CH2]F + [CH2]c1cccc(-c2ccccc2)c1 | 335 |
| acetoxy | CC(=O)Oc1cccc(CCF)c1 | [CH2]c1cccc(OC(C)=O)c1 + [CH2]F | 335 |
| carbamoyl | NC(=O)c1cccc(CCF)c1 | [CH2]c1cccc(C(N)=O)c1 + [CH2]F | 336 |

| substituent | molecule | product | bond dissociation enthalpy (kJ/mol) |
| --- | --- | --- | --- |
| tert-butyl | CC(C)(C)c1ncccc1C(N)=O | CC(C)(C)c1n[c]ccc1C(N)=O + [H] | 445 |
| isopropyl | CC(C)c1ncccc1C(N)=O | CC(C)c1n[c]ccc1C(N)=O + [H] | 447 |
| vinyl | C=Cc1ncccc1C(N)=O | C=Cc1n[c]ccc1C(N)=O + [H] | 447 |
| amino | NC(=O)c1cccnc1N | NC(=O)c1cc[c]nc1N + [H] | 447 |
| cyclopropyl | NC(=O)c1cccnc1C1CC1 | NC(=O)c1cc[c]nc1C1CC1 + [H] | 447 |
| ethyl | CCc1ncccc1C(N)=O | CCc1n[c]ccc1C(N)=O + [H] | 447 |
| methyl | Cc1ncccc1C(N)=O | Cc1n[c]ccc1C(N)=O + [H] | 448 |
| acetamido | CC(=O)Nc1ncccc1C(N)=O | CC(=O)Nc1n[c]ccc1C(N)=O + [H] | 448 |
| hydroxy | NC(=O)c1cccnc1O | NC(=O)c1cc[c]nc1O + [H] | 449 |
| dimethylamino | CN(C)c1ncccc1C(N)=O | CN(C)c1n[c]ccc1C(N)=O + [H] | 450 |
| aminomethyl | NCc1ncccc1C(N)=O | NCc1n[c]ccc1C(N)=O + [H] | 450 |
| ethynyl | C#Cc1ncccc1C(N)=O | C#Cc1n[c]ccc1C(N)=O + [H] | 450 |
| methoxycarbonyl | COC(=O)c1ncccc1C(N)=O | COC(=O)c1n[c]ccc1C(N)=O + [H] | 452 |
| carbamoyl | NC(=O)c1cccnc1C(N)=O | NC(=O)c1cc[c]nc1C(N)=O + [H] | 452 |
| trifluoromethyl | NC(=O)c1cccnc1C(F)(F)F | NC(=O)c1cc[c]nc1C(F)(F)F + [H] | 454 |
| bromo | NC(=O)c1cccnc1Br | NC(=O)c1cc[c]nc1Br + [H] | 455 |
| chloro | NC(=O)c1cccnc1Cl | NC(=O)c1cc[c]nc1Cl + [H] | 455 |
| cyano | N#Cc1ncccc1C(N)=O | N#Cc1n[c]ccc1C(N)=O + [H] | 455 |
| fluoro | NC(=O)c1cccnc1F | NC(=O)c1cc[c]nc1F + [H] | 457 |
| carboxy | NC(=O)c1cccnc1C(=O)O | NC(=O)c1cc[c]nc1C(=O)O + [H] | 458 |

| substituent | molecule | product | bond dissociation enthalpy (kJ/mol) |
| --- | --- | --- | --- |
| methoxy | COC(Br)CCN | COC(Br)C[CH]N + [H] | 381 |
| carboxy | NCCC(Br)C(=O)O | N[CH]CC(Br)C(=O)O + [H] | 381 |
| methoxycarbonyl | COC(=O)C(Br)CCN | COC(=O)C(Br)C[CH]N + [H] | 383 |
| methoxymethyl | COCC(Br)CCN | COCC(Br)C[CH]N + [H] | 384 |
| H | NCCCBr | N[CH]CCBr + [H] | 384 |
| propynyl | CC#CC(Br)CCN | CC#CC(Br)C[CH]N + [H] | 385 |
| methyl | CC(Br)CCN | CC(Br)C[CH]N + [H] | 385 |
| cyclobutyl | NCCC(Br)C1CCC1 | N[CH]CC(Br)C1CCC1 + [H] | 391 |
| acetamido | CC(=O)NC(Br)CCN | CC(=O)NC(Br)C[CH]N + [H] | 393 |